**Calculated isomers (isolated molecules, 298.15 K, from a machine-learned potential, ±0.2 kcal/mol)**

C11H21NO3S

isomer: ΔH relative to the lowest isomer listed (kcal/mol)
CSCCO[C@@H]1C[C@@H](CO)C[C@@H](C(N)=O)C1: 0.0
CSCCO[C@@H]1C[C@H](CO)C[C@@H](C(N)=O)C1: 1.6
CSCCO[C@@H]1C[C@@H](CO)C[C@H](C(N)=O)C1: 2.0
CSCCO[C@@H]1C[C@H](CO)C[C@H](C(N)=O)C1: 2.6

C9H17NO

C=CO[C@@H](N)/C=C/C(C)(C)C: 0.0
C=CO[C@@H](N)/C=C\C(C)(C)C: 3.9

C13H10F3N

N#C/C=C\[C@@H]1C[C@@H]1c1ccc(C(F)(F)F)cc1: 0.0
N#C/C=C\[C@@H]1C[C@H]1c1ccc(C(F)(F)F)cc1: 0.1
N#C/C=C/[C@@H]1C[C@@H]1c1ccc(C(F)(F)F)cc1: 0.8
N#C/C=C/[C@@H]1C[C@H]1c1ccc(C(F)(F)F)cc1: 1.2

C7H10BrNO2

CC(=O)N[C@@H]1CC[C@H](Br)C1=O: 0.0
CC(=O)N[C@@H]1CC[C@@H](Br)C1=O: 0.1